# Computed electron affinities of radicals (isolated molecules, 298.15 K, ±2 kJ/mol)

radical: anion, electron affinity (kJ/mol)
- CN(C)C1CCCC[N]1: CN(C)C1CCCC[N-]1, 96.0